# Computed electron affinities of radicals (isolated molecules, 298.15 K, ±2 kJ/mol)

| radical | anion | electron affinity (kJ/mol) |
| --- | --- | --- |
| [CH2]C(=O)NC1CCC1F | [CH2-]C(=O)NC1CCC1F | 172.8 |
| CC(=O)[N]C1CCC1F | CC(=O)[N-]C1CCC1F | 278.3 |